Reaction enthalpies from bond strengths, calculated (gas phase, 298.15 K, bond dissociation enthalpies in kJ/mol, from a machine-learned potential, ±2 kJ/mol)

O=C(O)c1cnc(C(F)(F)F)nc1 + Cl → O=C(O)c1cnc(C(F)(F)F)nc1Cl + [H][H]
Broken: C-H in O=C(O)c1cnc(C(F)(F)F)nc1 459.5, Cl-H in Cl 431.1
Formed: C-Cl in O=C(O)c1cnc(C(F)(F)F)nc1Cl 375.9, H-H in [H][H] 435.4
ΔH = 890.6 - 811.3 = 79.3 kJ/mol